## Calculated electron affinities of radicals (gas phase, 298.15 K, ±2 kJ/mol)

radical: anion | electron affinity (kJ/mol)
- NC(=O)[CH]C(O)C[N+](=O)[O-]: NC(=O)[CH-]C(O)C[N+](=O)[O-] | 239.1
- NC(=O)CC([O])C[N+](=O)[O-]: NC(=O)CC([O-])C[N+](=O)[O-] | 333.6
- [NH]C(=O)CC(O)C[N+](=O)[O-]: [NH-]C(=O)CC(O)C[N+](=O)[O-] | 356.8